Computed tautomers (isolated molecules, 298.15 K, ±1.5 kJ/mol)

| tautomer A | tautomer B | ΔH (A to B) (kJ/mol) | ΔG (A to B) (kJ/mol) |
| --- | --- | --- | --- |
| CC(=O)C1CCC1N | CC(O)=C1CCC1N | 38 | 40 |
| CC(=O)C1CCC1N | C=C(O)C1CCC1N | 44 | 49 |